## Conformers, computed (gas phase, atoms numbered as in the SMILES, hydrogens last, machine-learned potential, ±0.4 kJ/mol)

### Oc1cc[nH]n1

| conformer | shape | relative energy (kJ/mol) |
| --- | --- | --- |
| 1 | H7-O1-C2-C3 180° | 0.00 |
| 2 | H7-O1-C2-C3 1° | 13.28 |

### Sc1cc(-c2ccc(Cl)cc2)[nH]n1

| conformer | shape | relative energy (kJ/mol) |
| --- | --- | --- |
| 1 | H14-S1-C2-C3 180°; C3-C4-C5-C6 30° | 0.00 |
| 2 | H14-S1-C2-C3 0°; C3-C4-C5-C6 -149° | 3.33 |

### Sc1cc(-c2ccncc2)[nH]n1

| conformer | shape | relative energy (kJ/mol) |
| --- | --- | --- |
| 1 | H13-S1-C2-C3 -179°; C3-C4-C5-C6 25° | 0.00 |
| 2 | H13-S1-C2-C3 -1°; C3-C4-C5-C6 155° | 3.33 |

### Sc1cc(C2CC2)n[nH]1

| conformer | shape | relative energy (kJ/mol) |
| --- | --- | --- |
| 1 | H10-S1-C2-C3 92°; C3-C4-C5-C6 -145° | 0.00 |
| 2 | H10-S1-C2-C3 -179°; C3-C4-C5-C6 35° | 11.54 |

### Sc1cc(C2CCC2)n[nH]1

| conformer | shape | relative energy (kJ/mol) |
| --- | --- | --- |
| 1 | H11-S1-C2-C3 96°; C3-C4-C5-C6 -54° | 0.00 |
| 2 | H11-S1-C2-C3 -93°; C3-C4-C5-C6 117° | 0.34 |
| 3 | H11-S1-C2-C3 -2°; C3-C4-C5-C6 127° | 9.51 |
| 4 | H11-S1-C2-C3 2°; C3-C4-C5-C6 -171° | 13.10 |

### Sc1cc(Cc2ccccc2)n[nH]1

| conformer | shape | relative energy (kJ/mol) |
| --- | --- | --- |
| 1 | H14-S1-C2-C3 91°; C3-C4-C5-C6 -75°; C4-C5-C6-C7 -57° | 0.00 |
| 2 | H14-S1-C2-C3 91°; C3-C4-C5-C6 -59°; C4-C5-C6-C7 109° | 0.08 |
| 3 | H14-S1-C2-C3 93°; C3-C4-C5-C6 -91°; C4-C5-C6-C7 -131° | 4.36 |